**Calculated conformers (isolated molecules, atoms numbered as in the SMILES, hydrogens last, ±0.1 kcal/mol)**

Cc1ccc(NC(=O)N[C@H]2C[C@@H]3CC[C@@H]3C2)cc1:

conformer: shape | energy above the lowest (kcal/mol)
1: C4-C5-N6-C7 -129°; C5-N6-C7-O8 175°; N6-C7-N9-C10 173°; C7-N9-C10-C11 166° | 0.00
2: C4-C5-N6-C7 62°; C5-N6-C7-O8 170°; N6-C7-N9-C10 176°; C7-N9-C10-C11 85° | 0.44
3: C4-C5-N6-C7 -171°; C5-N6-C7-O8 1°; N6-C7-N9-C10 172°; C7-N9-C10-C11 169° | 0.47
4: C4-C5-N6-C7 179°; C5-N6-C7-O8 1°; N6-C7-N9-C10 -18°; C7-N9-C10-C11 177° | 1.49
5: C4-C5-N6-C7 164°; C5-N6-C7-O8 3°; N6-C7-N9-C10 -174°; C7-N9-C10-C11 -64° | 2.27

Cc1ccc(NC(=O)N[C@@H]2C[C@@H]3CC[C@@H]3C2)cc1:

1: C4-C5-N6-C7 54°; C5-N6-C7-O8 176°; N6-C7-N9-C10 174°; C7-N9-C10-C11 -167° | 0.00
2: C4-C5-N6-C7 -65°; C5-N6-C7-O8 -164°; N6-C7-N9-C10 -169°; C7-N9-C10-C11 -171° | 0.25
3: C4-C5-N6-C7 -128°; C5-N6-C7-O8 174°; N6-C7-N9-C10 172°; C7-N9-C10-C11 -74° | 1.58
4: C4-C5-N6-C7 -14°; C5-N6-C7-O8 1°; N6-C7-N9-C10 -171°; C7-N9-C10-C11 -168° | 2.07
5: C4-C5-N6-C7 -7°; C5-N6-C7-O8 1°; N6-C7-N9-C10 -170°; C7-N9-C10-C11 -165° | 2.22

CCOc1nc(C)nc(OC)n1:

1: C1-C2-O3-C4 -179°; C2-O3-C4-N5 0°; N8-C9-O10-C11 -180° | 0.00
2: C1-C2-O3-C4 180°; C2-O3-C4-N5 -180°; N8-C9-O10-C11 0° | 0.01
3: C1-C2-O3-C4 -81°; C2-O3-C4-N5 179°; N8-C9-O10-C11 1° | 0.27
4: C1-C2-O3-C4 83°; C2-O3-C4-N5 0°; N8-C9-O10-C11 -180° | 0.31
5: C1-C2-O3-C4 180°; C2-O3-C4-N5 0°; N8-C9-O10-C11 0° | 0.68

C[C@H]1CC[C@@H]([Si](C)(C)C)N(C/N=N/[C@H]2CCOCO2)C1:

1: C4-C5-Si6-C7 -162°; C5-N10-C11-N12 -67°; N10-C11-N12-N13 119°; N12-N13-C14-C15 99° | 0.00
2: C4-C5-Si6-C7 -160°; C5-N10-C11-N12 -69°; N10-C11-N12-N13 -123°; N12-N13-C14-C15 105° | 0.12
3: C4-C5-Si6-C7 80°; C5-N10-C11-N12 -65°; N10-C11-N12-N13 -131°; N12-N13-C14-C15 -113° | 0.60
4: C4-C5-Si6-C7 90°; C5-N10-C11-N12 -65°; N10-C11-N12-N13 133°; N12-N13-C14-C15 93° | 0.67
5: C4-C5-Si6-C7 -163°; C5-N10-C11-N12 73°; N10-C11-N12-N13 127°; N12-N13-C14-C15 99° | 1.05

O=C(Nc1ccc2ccnnc2c1)c1ccc2cn[nH]c2c1:

1: O1-C2-N3-C4 0°; C2-N3-C4-C5 16°; O1-C2-C14-C15 -155° | 0.00
2: O1-C2-N3-C4 1°; C2-N3-C4-C5 14°; O1-C2-C14-C15 28° | 0.62
3: O1-C2-N3-C4 1°; C2-N3-C4-C5 -174°; O1-C2-C14-C15 -156° | 0.76
4: O1-C2-N3-C4 -1°; C2-N3-C4-C5 168°; O1-C2-C14-C15 -30° | 1.59

COC(=O)/C=C/C=C\C=C/CF:

1: C1-O2-C3-O4 0°; O2-C3-C5-C6 180°; C5-C6-C7-C8 -180°; C7-C8-C9-C10 180°; C9-C10-C11-F12 0° | 0.00
2: C1-O2-C3-O4 0°; O2-C3-C5-C6 0°; C5-C6-C7-C8 -180°; C7-C8-C9-C10 179°; C9-C10-C11-F12 132° | 0.02
3: C1-O2-C3-O4 0°; O2-C3-C5-C6 -178°; C5-C6-C7-C8 173°; C7-C8-C9-C10 -49°; C9-C10-C11-F12 -134° | 0.57
4: C1-O2-C3-O4 -1°; O2-C3-C5-C6 -3°; C5-C6-C7-C8 -173°; C7-C8-C9-C10 49°; C9-C10-C11-F12 135° | 1.29